## Enthalpies of homolysis (calculated, gas phase, 298.15 K, ±1.7 kJ/mol)

### CP(C)C[SiH3]

bond: radicals formed | enthalpy of homolysis (kJ/mol)
- C-P: methyl radical, [CH3] + C[P]C[SiH3] | 306
- C-P: C[P]C + [CH2][SiH3] | 304
- C-Si: [CH2]P(C)C + [SiH3] | 348
- C-H: [CH2]P(C)C[SiH3] + hydrogen atom, [H] | 407
- C-H: CP(C)[CH][SiH3] + hydrogen atom, [H] | 389
- Si-H: CP(C)C[SiH2] + hydrogen atom, [H] | 385

### CP(C)[SiH2]CBr

- C-P: methyl radical, [CH3] + C[P][SiH2]CBr | 302
- P-Si: C[P]C + [SiH2]CBr | 294
- C-Si: CP(C)[SiH2] + [CH2]Br | 347
- C-Br: [CH2][SiH2]P(C)C + bromine atom, [Br] | 282
- C-H: [CH2]P(C)[SiH2]CBr + hydrogen atom, [H] | 399
- Si-H: CP(C)[SiH]CBr + hydrogen atom, [H] | 373
- C-H: CP(C)[SiH2][CH]Br + hydrogen atom, [H] | 397